**Bond dissociation enthalpies, calculated (isolated molecules, 298.15 K, ±0.6 kcal/mol)**

CN(Cc1ccc(C(F)(F)F)cc1)[N+](=O)[O-]:

| bond | radicals formed | bond dissociation enthalpy (kcal/mol) |
| --- | --- | --- |
| C-N | [CH3] + O=[N+]([O-])[N]Cc1ccc(C(F)(F)F)cc1 | 85.5 |
| C-N | C[N][N+](=O)[O-] + [CH2]c1ccc(C(F)(F)F)cc1 | 72.3 |
| C-C | [CH2]N(C)[N+](=O)[O-] + FC(F)(F)c1cc[c]cc1 | 95.3 |
| C-C | CN(Cc1cc[c]cc1)[N+](=O)[O-] + F[C](F)F | 110.2 |
| C-F | CN(Cc1ccc([C](F)F)cc1)[N+](=O)[O-] + [F] | 118.7 |
| C-H | [CH2]N(Cc1ccc(C(F)(F)F)cc1)[N+](=O)[O-] + [H] | 94.1 |
| C-H | CN([CH]c1ccc(C(F)(F)F)cc1)[N+](=O)[O-] + [H] | 85.9 |
| C-H | CN(Cc1[c]cc(C(F)(F)F)cc1)[N+](=O)[O-] + [H] | 112.8 |
| C-H | CN(Cc1c[c]c(C(F)(F)F)cc1)[N+](=O)[O-] + [H] | 114.2 |
| N-N | C[N]Cc1ccc(C(F)(F)F)cc1 + O=[N+][O-] | 46.8 |

CN(Cc1ccc(N)cc1)[N+](=O)[O-]:

| bond | radicals formed | bond dissociation enthalpy (kcal/mol) |
| --- | --- | --- |
| C-N | [CH3] + Nc1ccc(C[N][N+](=O)[O-])cc1 | 84.8 |
| C-N | C[N][N+](=O)[O-] + [CH2]c1ccc(N)cc1 | 72.9 |
| C-C | [CH2]N(C)[N+](=O)[O-] + Nc1cc[c]cc1 | 97.0 |
| C-N | CN(Cc1cc[c]cc1)[N+](=O)[O-] + [NH2] | 104.8 |
| C-H | [CH2]N(Cc1ccc(N)cc1)[N+](=O)[O-] + [H] | 93.9 |
| C-H | CN([CH]c1ccc(N)cc1)[N+](=O)[O-] + [H] | 85.8 |
| C-H | CN(Cc1[c]cc(N)cc1)[N+](=O)[O-] + [H] | 112.2 |
| C-H | CN(Cc1c[c]c(N)cc1)[N+](=O)[O-] + [H] | 113.3 |
| N-H | CN(Cc1ccc([NH])cc1)[N+](=O)[O-] + [H] | 91.6 |
| N-N | C[N]Cc1ccc(N)cc1 + O=[N+][O-] | 49.3 |

CN(Cc1ccccc1)[N+](=O)[O-]:

| bond | radicals formed | bond dissociation enthalpy (kcal/mol) |
| --- | --- | --- |
| C-N | [CH3] + O=[N+]([O-])[N]Cc1ccccc1 | 85.1 |
| C-N | C[N][N+](=O)[O-] + [CH2]c1ccccc1 | 73.0 |
| C-C | [CH2]N(C)[N+](=O)[O-] + [c]1ccccc1 | 95.4 |
| C-H | [CH2]N(Cc1ccccc1)[N+](=O)[O-] + [H] | 94.0 |
| C-H | CN([CH]c1ccccc1)[N+](=O)[O-] + [H] | 86.0 |
| C-H | CN(Cc1[c]cccc1)[N+](=O)[O-] + [H] | 112.2 |
| C-H | CN(Cc1c[c]ccc1)[N+](=O)[O-] + [H] | 112.8 |
| C-H | CN(Cc1cc[c]cc1)[N+](=O)[O-] + [H] | 112.9 |
| N-N | C[N]Cc1ccccc1 + O=[N+][O-] | 47.9 |

COC(=O)CN(C)[N+](=O)[O-]:

| bond | radicals formed | bond dissociation enthalpy (kcal/mol) |
| --- | --- | --- |
| C-O | [CH3] + CN(CC([O])=O)[N+](=O)[O-] | 90.9 |
| C-O | C[O] + CN(C[C]=O)[N+](=O)[O-] | 101.1 |
| C-C | CO[C]=O + [CH2]N(C)[N+](=O)[O-] | 85.4 |
| C-N | [CH2]C(=O)OC + C[N][N+](=O)[O-] | 80.5 |
| C-N | COC(=O)C[N][N+](=O)[O-] + [CH3] | 88.6 |
| C-H | [CH2]OC(=O)CN(C)[N+](=O)[O-] + [H] | 100.2 |
| C-H | COC(=O)[CH]N(C)[N+](=O)[O-] + [H] | 88.4 |
| C-H | [CH2]N(CC(=O)OC)[N+](=O)[O-] + [H] | 95.3 |
| N-N | C[N]CC(=O)OC + O=[N+][O-] | 49.5 |

COCN(C)[N+](=O)[O-]:

| bond | radicals formed | bond dissociation enthalpy (kcal/mol) |
| --- | --- | --- |
| C-O | [CH3] + CN(C[O])[N+](=O)[O-] | 84.9 |
| C-O | C[O] + [CH2]N(C)[N+](=O)[O-] | 81.5 |
| C-N | [CH2]OC + C[N][N+](=O)[O-] | 85.2 |
| C-N | COC[N][N+](=O)[O-] + [CH3] | 87.1 |
| C-H | [CH2]OCN(C)[N+](=O)[O-] + [H] | 97.1 |
| C-H | CO[CH]N(C)[N+](=O)[O-] + [H] | 95.0 |
| C-H | [CH2]N(COC)[N+](=O)[O-] + [H] | 94.9 |
| N-N | C[N]COC + O=[N+][O-] | 48.0 |

COc1ccc(CN(C)[N+](=O)[O-])cc1:

| bond | radicals formed | bond dissociation enthalpy (kcal/mol) |
| --- | --- | --- |
| C-O | [CH3] + CN(Cc1ccc([O])cc1)[N+](=O)[O-] | 66.1 |
| C-O | C[O] + CN(Cc1cc[c]cc1)[N+](=O)[O-] | 102.3 |
| C-C | COc1cc[c]cc1 + [CH2]N(C)[N+](=O)[O-] | 96.9 |
| C-N | [CH2]c1ccc(OC)cc1 + C[N][N+](=O)[O-] | 73.3 |
| C-N | COc1ccc(C[N][N+](=O)[O-])cc1 + [CH3] | 85.0 |
| C-H | [CH2]Oc1ccc(CN(C)[N+](=O)[O-])cc1 + [H] | 97.9 |
| C-H | COc1[c]cc(CN(C)[N+](=O)[O-])cc1 + [H] | 112.6 |
| C-H | COc1c[c]c(CN(C)[N+](=O)[O-])cc1 + [H] | 112.2 |
| C-H | COc1ccc([CH]N(C)[N+](=O)[O-])cc1 + [H] | 86.2 |
| C-H | [CH2]N(Cc1ccc(OC)cc1)[N+](=O)[O-] + [H] | 94.1 |
| N-N | C[N]Cc1ccc(OC)cc1 + O=[N+][O-] | 48.6 |